# Bonds broken and formed (computed, isolated molecules, 298.15 K, bond dissociation enthalpies in kcal/mol, ±0.5 kcal/mol)

C#Cc1nccc(CCO)n1 + O (water) → C#CO (hydroxyacetylene) + OCCc1ccncn1
Broken: C-C in C#Cc1nccc(CCO)n1 133.2, O-H in O (water) 118.6
Formed: C-O in C#CO (hydroxyacetylene) 122.4, C-H in OCCc1ccncn1 109.0
ΔH = 251.8 - 231.4 = 20.4 kcal/mol

CC(=O)OCCC(C)C + Cl (hydrogen chloride) → CC(=O)OCCCl + CCC (propane)
Broken: C-C in CC(=O)OCCC(C)C 88.6, Cl-H in Cl (hydrogen chloride) 103.0
Formed: C-Cl in CC(=O)OCCCl 84.7, C-H in CCC (propane) 98.4
ΔH = 191.6 - 183.1 = 8.5 kcal/mol